# Calculated conformers of c1cc(SC[C@H]2CCC[C@@H]3CCCC[C@@H]32)c2c(n1)CCC2 (gas phase, atoms numbered as in the SMILES, hydrogens last, ±0.004 eV)

conformer	shape	energy above the lowest (eV)
1	C2-C3-S4-C5 -24°; C3-S4-C5-C6 -64°; S4-C5-C6-C7 175°	0.000
2	C2-C3-S4-C5 49°; C3-S4-C5-C6 83°; S4-C5-C6-C7 162°	0.036
3	C2-C3-S4-C5 -2°; C3-S4-C5-C6 -178°; S4-C5-C6-C7 -60°	0.055
4	C2-C3-S4-C5 137°; C3-S4-C5-C6 -47°; S4-C5-C6-C7 173°	0.070
5	C2-C3-S4-C5 -44°; C3-S4-C5-C6 -86°; S4-C5-C6-C7 59°	0.097